Tautomeric equilibria, computed (gas phase, 298.15 K, machine-learned potential, ±0.5 kcal/mol):

tautomer A	tautomer B	ΔH (A to B) (kcal/mol)	ΔG (A to B) (kcal/mol)	B at equilibrium (%)
NC(=O)CC(=O)NCCO	N=C(O)CC(O)=NCCO	26.7	27.0	<1
NC(=O)CC(=O)NCCO	N=C(O)C=C(O)NCCO	25.3	26.0	<1
NC(=O)CC(=O)NCCO	N=C(O)CC(=O)NCCO	14.2	14.4	<1
NC(=O)CC(=O)NCCO	NC(O)=CC(=O)NCCO	9.1	9.3	<1